Vibrations (computed, isolated molecules, harmonic):

O=S(=O)(N[C@H]1CCC[C@H]2CCSC[C@H]21)c1cnon1, C11H17N3O3S2

Harmonic vibrations (cm^-1): 20, 38, 60, 76, 103, 137, 140, 183, 188, 203, 245, 291, 301, 310, 335, 349, 368, 370, 419, 441, 452, 485, 557, 588, 616, 632, 636, 666, 693, 700, 722, 737, 772, 833, 843, 858, 878, 879, 886, 912, 922, 961, 980, 986, 1000, 1003, 1034, 1043, 1053, 1078, 1096, 1101, 1115, 1127, 1163, 1173, 1186, 1193, 1217, 1244, 1261, 1283, 1305, 1313, 1328, 1331, 1346, 1356, 1367, 1379, 1382, 1389, 1399, 1408, 1415, 1421, 1450, 1464, 1474, 1485, 1489, 1497, 1499, 1505, 1576, 2987, 2998, 3019, 3023, 3027, 3035, 3037, 3044, 3045, 3069, 3086, 3092, 3110, 3117, 3123, 3283, 3344
Zero-point energy: 766.6 kJ/mol
Entropy at 298.15 K (vibrations below 60 cm^-1 counted as 60): 546.2 J/(mol K)
Rotational constants (GHz): 0.519, 0.256, 0.211

O=S(=O)(N[C@H]1CCC[C@@H]2CCSC[C@H]21)c1cnon1, C11H17N3O3S2

Harmonic vibrations (cm^-1): 15, 22, 53, 65, 85, 131, 144, 144, 184, 211, 244, 273, 296, 320, 332, 339, 358, 378, 388, 430, 445, 474, 480, 526, 548, 562, 630, 636, 672, 696, 701, 777, 784, 833, 857, 875, 877, 880, 891, 917, 931, 941, 971, 989, 1001, 1021, 1037, 1050, 1063, 1074, 1093, 1102, 1120, 1134, 1161, 1168, 1192, 1205, 1216, 1242, 1252, 1278, 1287, 1305, 1319, 1323, 1339, 1354, 1360, 1371, 1376, 1386, 1393, 1401, 1405, 1420, 1445, 1466, 1472, 1475, 1481, 1488, 1498, 1511, 1572, 2977, 3009, 3013, 3015, 3019, 3035, 3042, 3051, 3065, 3072, 3073, 3084, 3105, 3107, 3108, 3286, 3596
Zero-point energy: 764.5 kJ/mol
Entropy at 298.15 K (vibrations below 60 cm^-1 counted as 60): 556.4 J/(mol K)
Rotational constants (GHz): 0.644, 0.189, 0.162